Geometry and vibrations of C=C[C@@H](C#CC)S/C=C\C1CCC1, C12H16S (computed, isolated molecules, Å, at the energy minimum)

29
C12H16S
C -0.0115 -3.4334 -2.2555
C 2.4542 2.2692 1.5834
H -3.8657 -0.8593 0.4899
H 1.2608 -0.4797 1.8783
H 2.0628 3.5128 3.4381
H -0.9073 -3.5381 -1.6590
H 1.2457 -2.1543 -3.3496
C 1.6419 3.2312 2.4760
H 0.7095 2.0954 0.2933
H 0.5963 1.4913 3.2886
H 0.8785 -1.6151 -0.1912
H 1.3632 4.1319 1.9316
C -2.6939 -1.2400 -1.2159
H 3.0553 1.5866 2.1847
C 1.0822 0.1216 0.9917
C -1.6662 -1.1160 -1.8351
C 0.3442 -2.2532 -2.7578
H -4.7692 -0.9378 -1.0233
S 0.6849 0.2600 -1.7068
C 1.1168 1.5939 1.1728
H -4.1682 -2.4186 -0.2778
H 0.5850 -4.3144 -2.4409
H 3.0711 2.6862 0.7904
C 0.8781 -0.5325 -0.1576
C -3.9401 -1.3715 -0.4677
C 0.4992 2.1943 2.4600
H -0.5778 -0.4926 -3.5096
C -0.4020 -0.9673 -2.5419
H -0.5278 2.5495 2.4110

Frequencies (harmonic, cm-1): 13, 19, 32, 46, 68, 92, 98, 129, 168, 178, 234, 256, 280, 337, 363, 396, 458, 498, 555, 565, 592, 638, 723, 736, 782, 795, 809, 834, 913, 938, 947, 951, 956, 964, 987, 1016, 1041, 1056, 1058, 1077, 1109, 1137, 1185, 1204, 1208, 1228, 1256, 1261, 1264, 1274, 1286, 1316, 1336, 1340, 1398, 1419, 1442, 1482, 1491, 1491, 1492, 1516, 1657, 1684, 2317, 3048, 3051, 3052, 3055, 3063, 3068, 3114, 3118, 3122, 3124, 3131, 3134, 3151, 3170, 3174, 3247
Zero-point energy: 641 kJ/mol
Entropy at 298.15 K (vibrations below 60 cm^-1 counted as 60): 526.8 J/(mol K)
Rotational constants (GHz): 1.059, 0.346, 0.291